Calculated bond dissociation enthalpies (isolated molecules, 298.15 K, machine-learned potential, ±2 kJ/mol)

**CS(=O)C1=CC1c1ccc(C#N)cc1**

{"bond": "C-C", "radicals_formed": "CS(=O)C1=CC1c1cc[c]cc1 + [C]#N", "bond_dissociation_enthalpy_kj_per_mol": 561.0}
{"bond": "C-H", "radicals_formed": "CS(=O)C1=CC1c1c[c]c(C#N)cc1 + [H]", "bond_dissociation_enthalpy_kj_per_mol": 478.7}
{"bond": "C-H", "radicals_formed": "CS(=O)C1=CC1c1[c]cc(C#N)cc1 + [H]", "bond_dissociation_enthalpy_kj_per_mol": 475.4}
{"bond": "C-H", "radicals_formed": "CS(=O)C1=[C]C1c1ccc(C#N)cc1 + [H]", "bond_dissociation_enthalpy_kj_per_mol": 450.2}
{"bond": "C-H", "radicals_formed": "[CH2]S(=O)C1=CC1c1ccc(C#N)cc1 + [H]", "bond_dissociation_enthalpy_kj_per_mol": 431.2}
{"bond": "C-C", "radicals_formed": "CS(=O)C1=C[CH]1 + N#Cc1cc[c]cc1", "bond_dissociation_enthalpy_kj_per_mol": 420.5}
{"bond": "C-H", "radicals_formed": "CS(=O)C1=C[C]1c1ccc(C#N)cc1 + [H]", "bond_dissociation_enthalpy_kj_per_mol": 378.9}
{"bond": "C-S", "radicals_formed": "C[S]=O + N#Cc1ccc(C2[C]=C2)cc1", "bond_dissociation_enthalpy_kj_per_mol": 247.7}
{"bond": "C-S", "radicals_formed": "[CH3] + N#Cc1ccc(C2C=C2[S]=O)cc1", "bond_dissociation_enthalpy_kj_per_mol": 213.7}

**CS(=O)(=O)c1cc(CCCc2ccccc2)ns1**

{"bond": "C-H", "radicals_formed": "CS(=O)(=O)c1[c]c(CCCc2ccccc2)ns1 + [H]", "bond_dissociation_enthalpy_kj_per_mol": 492.0}
{"bond": "C-H", "radicals_formed": "CS(=O)(=O)c1cc(CCCc2cc[c]cc2)ns1 + [H]", "bond_dissociation_enthalpy_kj_per_mol": 472.8}
{"bond": "C-H", "radicals_formed": "CS(=O)(=O)c1cc(CCCc2c[c]ccc2)ns1 + [H]", "bond_dissociation_enthalpy_kj_per_mol": 471.7}
{"bond": "C-H", "radicals_formed": "CS(=O)(=O)c1cc(CCCc2[c]cccc2)ns1 + [H]", "bond_dissociation_enthalpy_kj_per_mol": 470.4}
{"bond": "C-C", "radicals_formed": "CS(=O)(=O)c1c[c]ns1 + [CH2]CCc1ccccc1", "bond_dissociation_enthalpy_kj_per_mol": 447.5}
{"bond": "C-C", "radicals_formed": "[CH2]CCc1cc(S(C)(=O)=O)sn1 + [c]1ccccc1", "bond_dissociation_enthalpy_kj_per_mol": 440.5}
{"bond": "C-H", "radicals_formed": "[CH2]S(=O)(=O)c1cc(CCCc2ccccc2)ns1 + [H]", "bond_dissociation_enthalpy_kj_per_mol": 436.6}
{"bond": "C-H", "radicals_formed": "CS(=O)(=O)c1cc(C[CH]Cc2ccccc2)ns1 + [H]", "bond_dissociation_enthalpy_kj_per_mol": 413.9}
{"bond": "C-H", "radicals_formed": "CS(=O)(=O)c1cc([CH]CCc2ccccc2)ns1 + [H]", "bond_dissociation_enthalpy_kj_per_mol": 373.1}
{"bond": "C-H", "radicals_formed": "CS(=O)(=O)c1cc(CC[CH]c2ccccc2)ns1 + [H]", "bond_dissociation_enthalpy_kj_per_mol": 369.6}
{"bond": "C-S", "radicals_formed": "C[S](=O)=O + [c]1cc(CCCc2ccccc2)ns1", "bond_dissociation_enthalpy_kj_per_mol": 354.9}
{"bond": "C-C", "radicals_formed": "[CH2]c1cc(S(C)(=O)=O)sn1 + [CH2]Cc1ccccc1", "bond_dissociation_enthalpy_kj_per_mol": 346.0}
{"bond": "C-C", "radicals_formed": "[CH2]Cc1cc(S(C)(=O)=O)sn1 + [CH2]c1ccccc1", "bond_dissociation_enthalpy_kj_per_mol": 336.7}
{"bond": "C-S", "radicals_formed": "[CH3] + O=[S](=O)c1cc(CCCc2ccccc2)ns1", "bond_dissociation_enthalpy_kj_per_mol": 304.5}

**CCc1ccc2cccc(CN)c2c1**

{"bond": "C-H", "radicals_formed": "CCc1ccc2[c]ccc(CN)c2c1 + [H]", "bond_dissociation_enthalpy_kj_per_mol": 473.3}
{"bond": "C-H", "radicals_formed": "CCc1c[c]c2cccc(CN)c2c1 + [H]", "bond_dissociation_enthalpy_kj_per_mol": 471.8}
{"bond": "C-H", "radicals_formed": "CCc1ccc2c[c]cc(CN)c2c1 + [H]", "bond_dissociation_enthalpy_kj_per_mol": 471.3}
{"bond": "C-H", "radicals_formed": "CCc1[c]cc2cccc(CN)c2c1 + [H]", "bond_dissociation_enthalpy_kj_per_mol": 471.1}
{"bond": "C-H", "radicals_formed": "CCc1ccc2cc[c]c(CN)c2c1 + [H]", "bond_dissociation_enthalpy_kj_per_mol": 470.4}
{"bond": "C-H", "radicals_formed": "CCc1[c]c2c(CN)cccc2cc1 + [H]", "bond_dissociation_enthalpy_kj_per_mol": 465.9}
{"bond": "C-C", "radicals_formed": "[CH2]C + NCc1cccc2cc[c]cc12", "bond_dissociation_enthalpy_kj_per_mol": 429.2}
{"bond": "C-H", "radicals_formed": "[CH2]Cc1ccc2cccc(CN)c2c1 + [H]", "bond_dissociation_enthalpy_kj_per_mol": 425.0}
{"bond": "N-H", "radicals_formed": "CCc1ccc2cccc(C[NH])c2c1 + [H]", "bond_dissociation_enthalpy_kj_per_mol": 418.1}
{"bond": "C-C", "radicals_formed": "CCc1ccc2ccc[c]c2c1 + [CH2]N", "bond_dissociation_enthalpy_kj_per_mol": 398.4}
{"bond": "C-H", "radicals_formed": "C[CH]c1ccc2cccc(CN)c2c1 + [H]", "bond_dissociation_enthalpy_kj_per_mol": 364.1}
{"bond": "C-H", "radicals_formed": "CCc1ccc2cccc([CH]N)c2c1 + [H]", "bond_dissociation_enthalpy_kj_per_mol": 333.7}
{"bond": "C-C", "radicals_formed": "[CH3] + [CH2]c1ccc2cccc(CN)c2c1", "bond_dissociation_enthalpy_kj_per_mol": 320.6}
{"bond": "C-N", "radicals_formed": "[CH2]c1cccc2ccc(CC)cc12 + [NH2]", "bond_dissociation_enthalpy_kj_per_mol": 301.4}

**C#CCNC(=O)O**

{"bond": "C-H", "radicals_formed": "[C]#CCNC(=O)O + [H]", "bond_dissociation_enthalpy_kj_per_mol": 559.8}
{"bond": "C-C", "radicals_formed": "[C]#C + [CH2]NC(=O)O", "bond_dissociation_enthalpy_kj_per_mol": 486.7}
{"bond": "O-H", "radicals_formed": "C#CCNC([O])=O + [H]", "bond_dissociation_enthalpy_kj_per_mol": 463.1}
{"bond": "N-H", "radicals_formed": "C#CC[N]C(=O)O + [H]", "bond_dissociation_enthalpy_kj_per_mol": 458.0}
{"bond": "C-O", "radicals_formed": "C#CCN[C]=O + [OH]", "bond_dissociation_enthalpy_kj_per_mol": 456.3}
{"bond": "C-N", "radicals_formed": "C#CC[NH] + O=[C]O", "bond_dissociation_enthalpy_kj_per_mol": 422.5}
{"bond": "C-N", "radicals_formed": "C#C[CH2] + [NH]C(=O)O", "bond_dissociation_enthalpy_kj_per_mol": 347.7}
{"bond": "C-H", "radicals_formed": "C#C[CH]NC(=O)O + [H]", "bond_dissociation_enthalpy_kj_per_mol": 344.7}

**O=C(CCO)OCCc1ccccc1**

{"bond": "C-H", "radicals_formed": "O=C(CCO)OCCc1cc[c]cc1 + [H]", "bond_dissociation_enthalpy_kj_per_mol": 472.7}
{"bond": "C-H", "radicals_formed": "O=C(CCO)OCCc1c[c]ccc1 + [H]", "bond_dissociation_enthalpy_kj_per_mol": 471.4}
{"bond": "C-H", "radicals_formed": "O=C(CCO)OCCc1[c]cccc1 + [H]", "bond_dissociation_enthalpy_kj_per_mol": 471.2}
{"bond": "O-H", "radicals_formed": "[O]CCC(=O)OCCc1ccccc1 + [H]", "bond_dissociation_enthalpy_kj_per_mol": 449.2}
{"bond": "C-C", "radicals_formed": "[CH2]COC(=O)CCO + [c]1ccccc1", "bond_dissociation_enthalpy_kj_per_mol": 435.2}
{"bond": "C-O", "radicals_formed": "O=[C]CCO + [O]CCc1ccccc1", "bond_dissociation_enthalpy_kj_per_mol": 424.8}
{"bond": "C-H", "radicals_formed": "O=C(CCO)O[CH]Cc1ccccc1 + [H]", "bond_dissociation_enthalpy_kj_per_mol": 413.3}
{"bond": "C-O", "radicals_formed": "[CH2]CC(=O)OCCc1ccccc1 + [OH]", "bond_dissociation_enthalpy_kj_per_mol": 403.4}
{"bond": "C-H", "radicals_formed": "O=C([CH]CO)OCCc1ccccc1 + [H]", "bond_dissociation_enthalpy_kj_per_mol": 402.7}
{"bond": "C-C", "radicals_formed": "O=[C]OCCc1ccccc1 + [CH2]CO", "bond_dissociation_enthalpy_kj_per_mol": 402.0}
{"bond": "C-H", "radicals_formed": "O=C(C[CH]O)OCCc1ccccc1 + [H]", "bond_dissociation_enthalpy_kj_per_mol": 396.8}
{"bond": "C-O", "radicals_formed": "[O]C(=O)CCO + [CH2]Cc1ccccc1", "bond_dissociation_enthalpy_kj_per_mol": 385.8}
{"bond": "C-H", "radicals_formed": "O=C(CCO)OC[CH]c1ccccc1 + [H]", "bond_dissociation_enthalpy_kj_per_mol": 372.9}
{"bond": "C-C", "radicals_formed": "[CH2]C(=O)OCCc1ccccc1 + [CH2]O", "bond_dissociation_enthalpy_kj_per_mol": 357.3}
{"bond": "C-C", "radicals_formed": "[CH2]OC(=O)CCO + [CH2]c1ccccc1", "bond_dissociation_enthalpy_kj_per_mol": 327.1}

**COC(=O)C1C=CCC=C1**

{"bond": "C-H", "radicals_formed": "COC(=O)C1[C]=CCC=C1 + [H]", "bond_dissociation_enthalpy_kj_per_mol": 464.9}
{"bond": "C-H", "radicals_formed": "COC(=O)C1C=[C]CC=C1 + [H]", "bond_dissociation_enthalpy_kj_per_mol": 459.7}
{"bond": "C-H", "radicals_formed": "[CH2]OC(=O)C1C=CCC=C1 + [H]", "bond_dissociation_enthalpy_kj_per_mol": 416.1}
{"bond": "C-O", "radicals_formed": "C[O] + O=[C]C1C=CCC=C1", "bond_dissociation_enthalpy_kj_per_mol": 415.7}
{"bond": "C-O", "radicals_formed": "[CH3] + [O]C(=O)C1C=CCC=C1", "bond_dissociation_enthalpy_kj_per_mol": 365.6}
{"bond": "C-H", "radicals_formed": "COC(=O)C1C=C[CH]C=C1 + [H]", "bond_dissociation_enthalpy_kj_per_mol": 318.7}
{"bond": "C-H", "radicals_formed": "COC(=O)[C]1C=CCC=C1 + [H]", "bond_dissociation_enthalpy_kj_per_mol": 289.5}
{"bond": "C-C", "radicals_formed": "CO[C]=O + [CH]1C=CCC=C1", "bond_dissociation_enthalpy_kj_per_mol": 282.1}